## Binding of pairs of molecules (calculated, isolated molecules, best geometry found, against the relaxed molecules far apart, ±0.004 eV)

pair: energy gained on contact (eV) | closest contact
CC[SiH2]OC with fluoromethane, CF: 0.116 | O···H 2.39 Å
O[C@@H](Cl)C(F)F with methane, C: 0.081 | H···H 2.25 Å
C[C@@H](CN)N=O with ethanol, CCO: 0.231 | N···H 1.98 Å